# Tautomers (calculated, isolated molecules, 298.15 K, from a machine-learned potential, ±0.018 eV)

{"tautomer_a": "NC=CC=CC1CCC1", "tautomer_b": "N=CCC=CC1CCC1", "delta_h_a_to_b_ev": 0.200, "delta_g_a_to_b_ev": 0.199}
{"tautomer_a": "CC(C)c1cnc(N)s1", "tautomer_b": "CC(C)c1c[nH]c(=N)s1", "delta_h_a_to_b_ev": 0.352, "delta_g_a_to_b_ev": 0.344}
{"tautomer_a": "CNc1onnc1OC", "tautomer_b": "CN=c1o[nH]nc1OC", "delta_h_a_to_b_ev": 0.465, "delta_g_a_to_b_ev": 0.484}
{"tautomer_a": "O=C1CC(S)CN1F", "tautomer_b": "OC1=CC(S)CN1F", "delta_h_a_to_b_ev": 0.615, "delta_g_a_to_b_ev": 0.606}